# Computed conformers (isolated molecules, atoms numbered as in the SMILES, hydrogens last, from a machine-learned potential, ±0.004 eV)

## C[Si](C)(CC(F)F)[C@H]1C[C@@H](O)[C@@H](C=O)CN1

conformer: shape | energy above the lowest (eV)
- 1: C1-Si2-C4-C5 81°; Si2-C4-C5-F6 -51°; C1-Si2-C8-C9 65°; C9-C10-O11-H30 68°; C10-C12-C13-O14 -19°; Si2 on C8 equatorial; O11 on C10 equatorial; C13 on C12 axial; hydrogen bond O11-H···O14 2.05 Å | 0.000
- 2: C1-Si2-C4-C5 -16°; Si2-C4-C5-F6 -54°; C1-Si2-C8-C9 64°; C9-C10-O11-H30 67°; C10-C12-C13-O14 -18°; Si2 on C8 equatorial; O11 on C10 equatorial; C13 on C12 axial; hydrogen bond O11-H···O14 2.07 Å | 0.038
- 3: C1-Si2-C4-C5 -175°; Si2-C4-C5-F6 65°; C1-Si2-C8-C9 -73°; C9-C10-O11-H30 63°; C10-C12-C13-O14 -1°; Si2 on C8 equatorial; O11 on C10 equatorial; C13 on C12 axial; hydrogen bond O11-H···O14 2.13 Å | 0.073
- 4: C1-Si2-C4-C5 154°; Si2-C4-C5-F6 178°; C1-Si2-C8-C9 -180°; C9-C10-O11-H30 69°; C10-C12-C13-O14 -20°; Si2 on C8 equatorial; O11 on C10 equatorial; C13 on C12 axial; hydrogen bond O11-H···O14 2.05 Å | 0.074
- 5: C1-Si2-C4-C5 -81°; Si2-C4-C5-F6 175°; C1-Si2-C8-C9 -70°; C9-C10-O11-H30 -56°; C10-C12-C13-O14 118°; Si2 on C8 equatorial; O11 on C10 equatorial; C13 on C12 axial | 0.106

## CC(=O)COC(=O)c1cccc(N)c1

- 1: C1-C2-C4-O5 -5°; C2-C4-O5-C6 -78°; C4-O5-C6-O7 2°; O5-C6-C8-C9 1°; C11-C12-N13-H23 -27° | 0.000
- 2: C1-C2-C4-O5 -3°; C2-C4-O5-C6 -80°; C4-O5-C6-O7 2°; O5-C6-C8-C9 -178°; C11-C12-N13-H23 -157° | 0.009
- 3: C1-C2-C4-O5 170°; C2-C4-O5-C6 -72°; C4-O5-C6-O7 -5°; O5-C6-C8-C9 -3°; C11-C12-N13-H23 28° | 0.012
- 4: C1-C2-C4-O5 170°; C2-C4-O5-C6 -72°; C4-O5-C6-O7 -5°; O5-C6-C8-C9 175°; C11-C12-N13-H23 27° | 0.014
- 5: C1-C2-C4-O5 1°; C2-C4-O5-C6 -179°; C4-O5-C6-O7 0°; O5-C6-C8-C9 0°; C11-C12-N13-H23 -26° | 0.036

## O=CN(CBr)Cc1cccs1

- 1: O1-C2-N3-C4 172°; C2-N3-C4-Br5 -95°; C2-N3-C6-C7 -139°; N3-C6-C7-C8 -110° | 0.000
- 2: O1-C2-N3-C4 173°; C2-N3-C4-Br5 -96°; C2-N3-C6-C7 -139°; N3-C6-C7-C8 -105° | 0.001
- 3: O1-C2-N3-C4 -5°; C2-N3-C4-Br5 -97°; C2-N3-C6-C7 -136°; N3-C6-C7-C8 -110° | 0.022
- 4: O1-C2-N3-C4 -5°; C2-N3-C4-Br5 -96°; C2-N3-C6-C7 -127°; N3-C6-C7-C8 45° | 0.067
- 5: O1-C2-N3-C4 170°; C2-N3-C4-Br5 -82°; C2-N3-C6-C7 88°; N3-C6-C7-C8 -69° | 0.098

## CC(=O)CC(=O)/C=C\CN(C)C

- 1: C1-C2-C4-C5 41°; C2-C4-C5-O6 -61°; C4-C5-C7-C8 -62°; C7-C8-C9-N10 -32°; C8-C9-N10-C11 172° | 0.000
- 2: C1-C2-C4-C5 -84°; C2-C4-C5-O6 101°; C4-C5-C7-C8 -167°; C7-C8-C9-N10 163°; C8-C9-N10-C11 168° | 0.003
- 3: C1-C2-C4-C5 85°; C2-C4-C5-O6 -100°; C4-C5-C7-C8 165°; C7-C8-C9-N10 -159°; C8-C9-N10-C11 70° | 0.003
- 4: C1-C2-C4-C5 81°; C2-C4-C5-O6 -104°; C4-C5-C7-C8 -173°; C7-C8-C9-N10 168°; C8-C9-N10-C11 168° | 0.011
- 5: C1-C2-C4-C5 -75°; C2-C4-C5-O6 6°; C4-C5-C7-C8 167°; C7-C8-C9-N10 -162°; C8-C9-N10-C11 71° | 0.031

## C[Si](C)(C)C[C@H](C#N)CO

- 1: C1-Si2-C5-C6 -159°; Si2-C5-C6-C7 -59°; C5-C6-C9-O10 -177°; C6-C9-O10-H25 -68° | 0.000
- 2: C1-Si2-C5-C6 -158°; Si2-C5-C6-C7 -57°; C5-C6-C9-O10 62°; C6-C9-O10-H25 69° | 0.020
- 3: C1-Si2-C5-C6 159°; Si2-C5-C6-C7 -176°; C5-C6-C9-O10 56°; C6-C9-O10-H25 69° | 0.051
- 4: C1-Si2-C5-C6 62°; Si2-C5-C6-C7 -154°; C5-C6-C9-O10 -176°; C6-C9-O10-H25 -66° | 0.064
- 5: C1-Si2-C5-C6 79°; Si2-C5-C6-C7 68°; C5-C6-C9-O10 -173°; C6-C9-O10-H25 -67° | 0.071

## C=C[C@H]1CCN(C#N)C1

- 1: C1-C2-C3-C4 122° | 0.000
- 2: C1-C2-C3-C4 -103° | 0.016
- 3: C1-C2-C3-C4 120° | 0.038
- 4: C1-C2-C3-C4 5° | 0.039
- 5: C1-C2-C3-C4 -124° | 0.041